Calculated binding of pairs of molecules (isolated molecules, best geometry found, against the relaxed molecules far apart, ±0.4 kJ/mol):

pair: energy gained on contact (kJ/mol) | closest contact
formaldehyde (C=O) with [SiH4]: 9 | H···H 2.46 Å
CSCN=C=S with ethane (CC): 12 | H···H 2.47 Å
CCO[SiH3] with acetylene (C#C): 14 | O···H 2.19 Å
COC(=N)CN with furan (c1ccoc1): 17 | H···O 2.65 Å
COCCP with aniline (Nc1ccccc1): 19 | H···H 2.66 Å
FC(F)CO[SiH3] with N-methylacetamide (CNC(C)=O): 27 | H···O 2.40 Å